## Calculated conformers (gas phase, atoms numbered as in the SMILES, hydrogens last, machine-learned potential, ±0.4 kJ/mol)

### COc1ccc(CC(=O)NCN(C)C)cc1

{"conformer": "1", "shape": "C1-O2-C3-C4 0°; C5-C6-C7-C8 -97°; C6-C7-C8-O9 -165°; C7-C8-N10-C11 -178°; C8-N10-C11-N12 97°", "relative_energy_kj_per_mol": 0.00}
{"conformer": "2", "shape": "C1-O2-C3-C4 180°; C5-C6-C7-C8 64°; C6-C7-C8-O9 -102°; C7-C8-N10-C11 -169°; C8-N10-C11-N12 95°", "relative_energy_kj_per_mol": 3.58}
{"conformer": "3", "shape": "C1-O2-C3-C4 0°; C5-C6-C7-C8 115°; C6-C7-C8-O9 92°; C7-C8-N10-C11 166°; C8-N10-C11-N12 -106°", "relative_energy_kj_per_mol": 5.63}
{"conformer": "4", "shape": "C1-O2-C3-C4 1°; C5-C6-C7-C8 -105°; C6-C7-C8-O9 -120°; C7-C8-N10-C11 -169°; C8-N10-C11-N12 110°", "relative_energy_kj_per_mol": 6.03}

### CC(C)(C)[C@H]1C[C@H]2C[C@H](COc3nn[nH]n3)SCCC[C@H]2S1

{"conformer": "1", "shape": "C1-C2-C5-C6 -59°; C8-C9-C10-O11 57°; C9-C10-O11-C12 -178°; C10-O11-C12-N13 178°", "relative_energy_kj_per_mol": 0.00}
{"conformer": "2", "shape": "C1-C2-C5-C6 -59°; C8-C9-C10-O11 56°; C9-C10-O11-C12 -176°; C10-O11-C12-N13 177°", "relative_energy_kj_per_mol": 0.06}
{"conformer": "3", "shape": "C1-C2-C5-C6 179°; C8-C9-C10-O11 58°; C9-C10-O11-C12 -180°; C10-O11-C12-N13 -1°", "relative_energy_kj_per_mol": 0.37}
{"conformer": "4", "shape": "C1-C2-C5-C6 66°; C8-C9-C10-O11 46°; C9-C10-O11-C12 -174°; C10-O11-C12-N13 -3°", "relative_energy_kj_per_mol": 5.70}
{"conformer": "5", "shape": "C1-C2-C5-C6 -60°; C8-C9-C10-O11 56°; C9-C10-O11-C12 -174°; C10-O11-C12-N13 -3°", "relative_energy_kj_per_mol": 5.71}